Tautomers (computed, gas phase, 298.15 K, ±1.4 to 4 kJ/mol)

tautomer A	tautomer B	ΔH (A to B) (kJ/mol)	ΔG (A to B) (kJ/mol)
CC(O)=CC(O)c1ccccc1	CC(=O)CC(O)c1ccccc1	-43	-46
C=C(O)CC(O)c1ccccc1	CC(=O)CC(O)c1ccccc1	-50	-53
C=CNNc1cc2c(c(CN=O)c1C)CC2	C=CNNc1cc2c(c(C=NO)c1C)CC2	-80	-79
C=C(O)OCNS(=O)(=O)Cc1ccccc1	CC(=O)OCNS(=O)(=O)Cc1ccccc1	-113	-118
C=C(O)Oc1ncc(C(C)C)[nH]1	CC(=O)Oc1nc(C(C)C)c[nH]1	-97	-99
C=C(O)Oc1nc(C(C)C)c[nH]1	CC(=O)Oc1nc(C(C)C)c[nH]1	-91	-94
CC(=O)Oc1ncc(C(C)C)[nH]1	CC(=O)Oc1nc(C(C)C)c[nH]1	-4	-4
COC(=O)CC(O)=NCCl	COC(=O)CC(=O)NCCl	-59	-61
COC(=O)C=C(O)NCCl	COC(=O)CC(=O)NCCl	-31	-35
COC(O)=CC(=O)NCCl	COC(=O)CC(=O)NCCl	-46	-50
COC(O)=CC(O)=NCCl	COC(=O)CC(=O)NCCl	-117	-121
C=C(O)C(C)(OC)Oc1c(Cl)ccc2c(C)ccc(C)c12	COC(C)(Oc1c(Cl)ccc2c(C)ccc(C)c12)C(C)=O	-48	-48
OCc1ccc(=S)[nH]n1	OCc1ccc(S)nn1	16	15
C=C(O)OCNC(=O)c1ccccc1	CC(=O)OCNC(=O)c1ccccc1	-109	-114
CC(=O)OCN=C(O)c1ccccc1	CC(=O)OCNC(=O)c1ccccc1	-63	-62
C=C(O)OCN=C(O)c1ccccc1	CC(=O)OCNC(=O)c1ccccc1	-166	-170
CCC1=NC=CCC1=N	CCc1ncccc1N	-114	-111
CC=C1NC=CC=C1N	CCc1ncccc1N	-85	-84
CC=C1NC=CCC1=N	CCc1ncccc1N	-123	-117
CSc1c[nH]cn1	CSc1cnc[nH]1	7	8
N#CC1=CC=CC(=Cc2ccccc2)N1	N#Cc1cccc(Cc2ccccc2)n1	-75	-73